# Vibrations (calculated, isolated molecules, harmonic)

## O=C(O)[C@@H]1CO[C@@H](O)C1, C5H8O4

Harmonic vibrations (cm^-1): 23, 47, 142, 245, 306, 373, 382, 488, 549, 577, 597, 680, 771, 791, 834, 885, 937, 967, 991, 1038, 1081, 1112, 1138, 1165, 1214, 1245, 1253, 1268, 1313, 1332, 1363, 1403, 1420, 1440, 1489, 1526, 1818, 3050, 3091, 3096, 3104, 3148, 3159, 3775, 3828
Zero-point energy: 361.6 kJ/mol
Entropy at 298.15 K (vibrations below 60 cm^-1 counted as 60): 378.5 J/(mol K)
Rotational constants (GHz): 3.743, 1.096, 0.992

## O=C(O)[C@@H]1CO[C@H](O)C1, C5H8O4

Harmonic vibrations (cm^-1): 53, 99, 162, 220, 278, 398, 432, 488, 592, 606, 615, 703, 782, 784, 836, 869, 919, 973, 1011, 1018, 1108, 1112, 1140, 1175, 1217, 1240, 1245, 1317, 1327, 1338, 1363, 1395, 1445, 1484, 1496, 1534, 1798, 3020, 3076, 3100, 3106, 3118, 3145, 3726, 3765
Zero-point energy: 362.6 kJ/mol
Entropy at 298.15 K (vibrations below 60 cm^-1 counted as 60): 372.2 J/(mol K)
Rotational constants (GHz): 2.776, 1.424, 1.188

## ClCCc1cccc(Br)c1, C8H8BrCl

Harmonic vibrations (cm^-1): 27, 80, 82, 170, 190, 252, 272, 319, 382, 442, 538, 590, 680, 701, 770, 775, 806, 873, 905, 922, 994, 1010, 1016, 1064, 1095, 1114, 1156, 1186, 1230, 1275, 1294, 1322, 1334, 1362, 1459, 1492, 1505, 1512, 1618, 1644, 3061, 3089, 3110, 3154, 3177, 3190, 3199, 3217
Zero-point energy: 362.8 kJ/mol
Entropy at 298.15 K (vibrations below 60 cm^-1 counted as 60): 423.2 J/(mol K)
Rotational constants (GHz): 1.645, 0.294, 0.255

## C/C=C\CCc1ccccc1, C11H14

Harmonic vibrations (cm^-1): 44, 64, 78, 117, 138, 213, 282, 329, 357, 412, 473, 505, 555, 579, 629, 711, 721, 766, 780, 850, 858, 911, 936, 965, 986, 997, 1003, 1017, 1020, 1035, 1050, 1063, 1090, 1122, 1172, 1197, 1198, 1230, 1241, 1287, 1327, 1345, 1365, 1368, 1407, 1444, 1486, 1487, 1490, 1496, 1506, 1533, 1632, 1654, 1714, 3033, 3037, 3043, 3082, 3090, 3093, 3130, 3138, 3158, 3163, 3175, 3185, 3193, 3205
Zero-point energy: 574.0 kJ/mol
Entropy at 298.15 K (vibrations below 60 cm^-1 counted as 60): 428.0 J/(mol K)
Rotational constants (GHz): 1.709, 0.858, 0.743

## O=C(N[C@@H]1C[C@@H]2NCCCN[C@@H]3CCC[C@@]23N1)N1CCCC1, C16H29N5O

Harmonic vibrations (cm^-1): 17, 35, 40, 63, 97, 112, 121, 128, 148, 165, 195, 210, 216, 246, 263, 280, 288, 299, 346, 353, 381, 388, 427, 454, 474, 504, 536, 559, 566, 576, 616, 628, 666, 716, 727, 736, 773, 787, 801, 826, 830, 847, 864, 873, 889, 893, 899, 918, 925, 933, 936, 941, 976, 988, 994, 1007, 1012, 1023, 1035, 1048, 1051, 1080, 1091, 1100, 1113, 1123, 1140, 1155, 1160, 1173, 1178, 1193, 1203, 1211, 1217, 1227, 1245, 1247, 1259, 1263, 1265, 1271, 1287, 1292, 1298, 1303, 1323, 1328, 1330, 1333, 1336, 1341, 1353, 1358, 1376, 1377, 1388, 1392, 1398, 1401, 1425, 1432, 1449, 1488, 1491, 1491, 1493, 1496, 1498, 1502, 1504, 1512, 1523, 1528, 1532, 1542, 1549, 1722, 2944, 2977, 3003, 3021, 3027, 3034, 3035, 3041, 3050, 3053, 3058, 3061, 3063, 3067, 3073, 3079, 3080, 3090, 3096, 3102, 3110, 3117, 3118, 3125, 3134, 3479, 3551, 3558, 3572
Zero-point energy: 1212.2 kJ/mol
Entropy at 298.15 K (vibrations below 60 cm^-1 counted as 60): 601.9 J/(mol K)
Rotational constants (GHz): 0.468, 0.172, 0.154

## O=C(N[C@@H]1C[C@@H]2NCCCN[C@H]3CCC[C@@]32N1)N1CCCC1, C16H29N5O

Harmonic vibrations (cm^-1): 22, 33, 41, 71, 98, 103, 118, 140, 143, 158, 166, 190, 191, 219, 250, 263, 271, 307, 320, 347, 385, 430, 439, 463, 487, 505, 520, 546, 563, 573, 604, 644, 651, 658, 736, 744, 753, 760, 773, 779, 793, 848, 875, 880, 888, 894, 905, 915, 928, 933, 941, 953, 963, 988, 989, 1015, 1025, 1047, 1048, 1062, 1067, 1081, 1100, 1105, 1118, 1123, 1154, 1167, 1174, 1183, 1194, 1202, 1210, 1214, 1229, 1244, 1245, 1250, 1254, 1263, 1276, 1288, 1290, 1305, 1312, 1316, 1325, 1328, 1332, 1341, 1352, 1354, 1368, 1374, 1377, 1380, 1389, 1400, 1406, 1410, 1424, 1434, 1452, 1484, 1488, 1491, 1496, 1498, 1500, 1503, 1504, 1506, 1517, 1523, 1523, 1531, 1546, 1720, 2933, 2984, 2988, 3002, 3021, 3027, 3032, 3047, 3049, 3054, 3058, 3058, 3063, 3069, 3070, 3073, 3074, 3087, 3092, 3110, 3111, 3118, 3125, 3126, 3131, 3501, 3543, 3555, 3603
Zero-point energy: 1212.4 kJ/mol
Entropy at 298.15 K (vibrations below 60 cm^-1 counted as 60): 607.3 J/(mol K)
Rotational constants (GHz): 0.654, 0.137, 0.124